**Calculated isomers of C8H13BrN2O2Si (isolated molecules, 298.15 K, from a machine-learned potential, ±1 kJ/mol)**

{"isomer": "Cc1nc(Br)c([Si](C)(C)C/C=N\\O)o1", "enthalpy_above_the_lowest_of_these_kj_per_mol": 0.0}
{"isomer": "Cc1nc(Br)c([Si](C)(C)C/C=N/O)o1", "enthalpy_above_the_lowest_of_these_kj_per_mol": 5.2}